# Geometry (computed, isolated molecules, Å, at the energy minimum)

## C1CC[C@@H]2[C@@H](C1)CS[C@@H]1NCC[C@]21Oc1nnn[nH]1, C12H19N5OS

Rotational constants (GHz): 0.590, 0.261, 0.221

38
C1CC[C@@H]2[C@@H](C1)CS[C@@H]1NCC[C@]21Oc1nnn[nH]1 C12H19N5OS
C 0.7317 -2.7435 -2.2080
C 1.5353 -1.4638 -2.3874
C 0.8133 -0.2913 -1.7369
C 0.5482 -0.5375 -0.2493
C -0.2328 -1.8396 -0.0286
C 0.4788 -3.0000 -0.7302
C -0.4435 -2.2083 1.4574
S 0.2084 -1.0008 2.6337
C -0.5543 0.4374 1.8731
N -1.9963 0.2984 1.7677
C -2.4452 1.3032 0.8003
C -1.3938 1.1685 -0.2989
C -0.1139 0.6801 0.4073
O 0.9781 1.6534 0.3682
C 0.7988 2.8924 0.7780
N -0.2598 3.5050 1.2505
N 0.1516 4.7858 1.5058
N 1.3883 4.9506 1.2099
N 1.8237 3.7595 0.7427
H -0.2245 -2.6465 -2.7311
H 1.2527 -3.5926 -2.6521
H 1.7009 -1.2574 -3.4456
H 2.5202 -1.5881 -1.9278
H 1.3926 0.6249 -1.8531
H -0.1344 -0.1377 -2.2603
H 1.5134 -0.6509 0.2547
H -1.2213 -1.7205 -0.4844
H -0.1096 -3.9098 -0.5922
H 1.4373 -3.1650 -0.2258
H -1.5002 -2.3455 1.6683
H 0.0758 -3.1370 1.6943
H -0.2362 1.2911 2.4797
H -2.4388 0.3866 2.6722
H -3.4437 1.0558 0.4444
H -2.4418 2.3151 1.2052
H -1.7096 0.4119 -1.0139
H -1.2241 2.0956 -0.8410
H 2.7745 3.6204 0.4530

## C1CC[C@@H]2[C@@H](C1)CS[C@H]1NCC[C@]12Oc1nnn[nH]1, C12H19N5OS

Rotational constants (GHz): 0.547, 0.280, 0.229

38
C1CC[C@@H]2[C@@H](C1)CS[C@H]1NCC[C@]12Oc1nnn[nH]1 C12H19N5OS
C 2.5872 -1.6866 1.9326
C 2.2883 -0.2381 2.2950
C 1.6043 0.4731 1.1335
C 0.3098 -0.2419 0.7390
C 0.6141 -1.6921 0.3390
C 1.3188 -2.4051 1.4942
C -0.6324 -2.4957 -0.0938
S -2.1902 -1.6209 0.1741
C -1.7096 -0.2214 -0.8817
N -2.7454 0.7953 -0.9621
C -2.5606 1.6535 0.2160
C -1.0487 1.8562 0.2278
C -0.4668 0.5371 -0.3279
O 0.5041 0.7510 -1.3792
C 0.2132 1.4906 -2.4464
N 1.1280 1.9589 -3.2616
N 0.4340 2.6159 -4.2287
N -0.8361 2.5635 -4.0208
N -1.0029 1.8424 -2.8892
H 3.0422 -2.2087 2.7752
H 3.3125 -1.7079 1.1143
H 1.6393 -0.2105 3.1757
H 3.2076 0.2851 2.5603
H 1.3992 1.5121 1.3965
H 2.2751 0.4948 0.2732
H -0.3459 -0.2723 1.6154
H 1.3005 -1.6546 -0.5122
H 0.6209 -2.4668 2.3371
H 1.5460 -3.4309 1.1961
H -0.7081 -3.4246 0.4700
H -0.5847 -2.7569 -1.1513
H -1.4885 -0.6355 -1.8677
H -3.6709 0.3902 -1.0203
H -2.8917 1.1627 1.1356
H -3.1116 2.5833 0.0958
H -0.6703 2.0662 1.2244
H -0.7692 2.6884 -0.4165
H -1.9113 1.6502 -2.4614

## CC(C)(C)C/C=C/c1cccc(C#N)c1, C14H17N

Rotational constants (GHz): 1.166, 0.248, 0.216

32
CC(C)(C)C/C=C/c1cccc(C#N)c1 C14H17N
C 0.7801 -0.4628 3.0189
C 1.1487 -1.5013 1.9620
C 1.5033 -2.8154 2.6528
C 2.3492 -1.0123 1.1570
C -0.0462 -1.7681 1.0238
C -0.5361 -0.5717 0.2741
C -0.4498 -0.4411 -1.0546
C -0.9038 0.7068 -1.8489
C -0.9444 0.5966 -3.2420
C -1.3735 1.6505 -4.0406
C -1.7687 2.8472 -3.4633
C -1.7235 2.9728 -2.0721
C -2.1150 4.2089 -1.4559
N -2.4296 5.2052 -0.9563
C -1.2943 1.9176 -1.2718
H 1.6042 -0.3297 3.7207
H 0.5684 0.5085 2.5716
H -0.0975 -0.7770 3.5866
H 0.6599 -3.1902 3.2347
H 2.3474 -2.6793 3.3298
H 1.7756 -3.5781 1.9217
H 3.2098 -0.8634 1.8104
H 2.6276 -1.7410 0.3935
H 2.1335 -0.0675 0.6582
H 0.2389 -2.5461 0.3107
H -0.8637 -2.1709 1.6300
H -0.9870 0.2213 0.8609
H -0.0181 -1.2569 -1.6264
H -0.6371 -0.3332 -3.7024
H -1.3981 1.5378 -5.1147
H -2.1019 3.6775 -4.0678
H -1.2583 2.0556 -0.2009

## CC(C)(C)C/C=C\c1cccc(C#N)c1, C14H17N

Rotational constants (GHz): 0.946, 0.317, 0.271

32
CC(C)(C)C/C=C\c1cccc(C#N)c1 C14H17N
C 0.3095 -1.7785 -3.0722
C -0.0876 -1.6944 -1.6002
C -1.3489 -2.5259 -1.3797
C 1.0382 -2.2425 -0.7273
C -0.4082 -0.2431 -1.1918
C 0.7500 0.6973 -1.3068
C 1.2224 1.5282 -0.3675
C 0.6685 1.7448 0.9803
C 1.5332 1.8350 2.0763
C 1.0471 2.0332 3.3623
C -0.3174 2.1617 3.5819
C -1.1872 2.1009 2.4929
C -2.5991 2.2543 2.6982
N -3.7391 2.3752 2.8628
C -0.7000 1.8992 1.2011
H 0.4548 -2.8199 -3.3618
H -0.4687 -1.3575 -3.7109
H 1.2407 -1.2500 -3.2743
H -1.6567 -2.4962 -0.3335
H -1.1763 -3.5678 -1.6521
H -2.1746 -2.1503 -1.9861
H 1.2329 -3.2884 -0.9687
H 0.7734 -2.1820 0.3296
H 1.9619 -1.6823 -0.8744
H -1.2293 0.1116 -1.8248
H -0.7817 -0.2556 -0.1669
H 1.2889 0.6782 -2.2472
H 2.1222 2.0893 -0.5937
H 2.5983 1.7369 1.9137
H 1.7325 2.0867 4.1955
H -0.7105 2.3175 4.5756
H -1.3891 1.8846 0.3695

## CC[C@@H]1CS[C@@H](NC(=O)c2ccc(CCO)cn2)C[C@H](C(C)C)C1, C19H30N2O2S

Rotational constants (GHz): 0.422, 0.081, 0.072

54
CC[C@@H]1CS[C@@H](NC(=O)c2ccc(CCO)cn2)C[C@H](C(C)C)C1 C19H30N2O2S
C 1.9707 0.2340 5.9153
C 0.7326 -0.2758 5.1888
C 0.9821 -0.7399 3.7501
C 1.5358 0.4179 2.9230
S 1.8763 0.0940 1.1766
C 0.1444 -0.0146 0.5893
N 0.0349 0.5204 -0.7370
C -0.1647 1.8403 -0.9527
O -0.3832 2.6554 -0.0710
C -0.1137 2.2375 -2.4007
C -0.3405 3.5637 -2.7463
C -0.2747 3.9127 -4.0861
C 0.0146 2.9375 -5.0369
C 0.0578 3.2573 -6.5019
C -1.3301 3.2640 -7.1362
O -1.9732 2.0051 -7.0533
C 0.2238 1.6388 -4.5761
N 0.1658 1.2838 -3.2938
C -0.4211 -1.4273 0.6287
C -0.1122 -2.2062 1.9079
C -0.9382 -3.5034 1.9912
C -0.3806 -4.4312 3.0678
C -0.9843 -4.2654 0.6695
C -0.3016 -1.3485 3.1741
H 2.3403 1.1652 5.4891
H 1.7531 0.4205 6.9659
H 2.7769 -0.4995 5.8669
H -0.0391 0.5000 5.1810
H 0.3150 -1.1180 5.7458
H 1.7411 -1.5302 3.7739
H 0.8532 1.2718 2.9665
H 2.4923 0.7471 3.3271
H -0.4146 0.6569 1.2394
H 0.2689 -0.0348 -1.5459
H -0.5527 4.2784 -1.9658
H -0.4415 4.9374 -4.3935
H 0.6848 2.5306 -7.0237
H 0.5110 4.2392 -6.6545
H -1.2583 3.5987 -8.1742
H -1.9762 3.9603 -6.6035
H -1.5269 1.3973 -7.6451
H 0.4538 0.8479 -5.2798
H -0.0275 -1.9758 -0.2302
H -1.5049 -1.3494 0.4890
H 0.9405 -2.5025 1.8589
H -1.9635 -3.2252 2.2625
H -0.2954 -3.9475 4.0397
H 0.6145 -4.7765 2.7797
H -1.0156 -5.3089 3.1885
H -1.4968 -5.2185 0.8014
H 0.0275 -4.4796 0.3175
H -1.5048 -3.7151 -0.1118
H -1.0324 -0.5539 2.9879
H -0.7433 -1.9664 3.9573

## CC[C@@H]1CS[C@H](NC(=O)c2ccc(CCO)cn2)C[C@@H](C(C)C)C1, C19H30N2O2S

Rotational constants (GHz): 0.363, 0.100, 0.096

54
CC[C@@H]1CS[C@H](NC(=O)c2ccc(CCO)cn2)C[C@@H](C(C)C)C1 C19H30N2O2S
C -1.5560 5.7117 2.3506
C -1.7551 4.8049 1.1442
C -1.5600 3.3175 1.4493
C -0.0818 2.9921 1.6832
S 0.2429 1.7742 2.9841
C -0.4865 0.2355 2.3823
N 0.4669 -0.4988 1.5701
C 0.4016 -1.8375 1.4597
O -0.4524 -2.5277 2.0023
C 1.4648 -2.4401 0.5872
C 1.4929 -3.8170 0.4149
C 2.4761 -4.3546 -0.4026
C 3.3924 -3.5103 -1.0219
C 4.4427 -4.0389 -1.9547
C 3.9583 -4.0916 -3.3931
O 3.7428 -2.7554 -3.8188
C 3.2702 -2.1415 -0.7774
N 2.3357 -1.6075 0.0068
C -1.8366 0.3603 1.6702
C -1.7667 1.0059 0.2778
C -2.6068 0.2163 -0.7441
C -2.0206 -1.1731 -0.9848
C -2.7248 0.9370 -2.0846
C -2.1607 2.4841 0.3145
H -1.7126 6.7564 2.0861
H -0.5517 5.6261 2.7653
H -2.2609 5.4560 3.1419
H -2.7664 4.9458 0.7549
H -1.0746 5.0931 0.3370
H -2.0925 3.0994 2.3789
H 0.4128 2.7075 0.7529
H 0.4469 3.8670 2.0636
H -0.6409 -0.3446 3.2941
H 1.2430 -0.0365 1.1231
H 0.7576 -4.4225 0.9226
H 2.5347 -5.4249 -0.5567
H 4.7360 -5.0440 -1.6493
H 5.3318 -3.4086 -1.9181
H 3.0328 -4.6722 -3.4494
H 4.7123 -4.5795 -4.0163
H 3.3086 -2.7699 -4.6724
H 3.9593 -1.4496 -1.2446
H -2.2170 -0.6583 1.5959
H -2.5263 0.9055 2.3167
H -0.7314 0.9383 -0.0755
H -3.6137 0.1042 -0.3241
H -1.9363 -1.7639 -0.0745
H -2.6407 -1.7316 -1.6865
H -1.0214 -1.0862 -1.4196
H -3.2500 0.3089 -2.8043
H -3.2646 1.8787 -2.0092
H -1.7321 1.1460 -2.4910
H -1.8703 2.9501 -0.6307
H -3.2515 2.5639 0.3739